## Enthalpies of isomers of C10H12O3 (computed, isolated molecules, 298.15 K, machine-learned potential, ±0.01 eV)

isomer	enthalpy above the lowest of these (eV)
C=C/C=C(\OC(C)=O)C(=O)CC=C	0.000
C=C/C=C(/OC(C)=O)C(=O)CC=C	0.113